Deprotonation enthalpies of C=CC(CCO)CC(C=C)SC, calculated (gas phase, 298.15 K, ±2 kJ/mol)

ion formed: atom; deprotonation enthalpy (kJ/mol)
C=CC(CC[O-])CC(C=C)SC: O; 1537